## Reaction energies (computed, isolated molecules, 298.15 K, ±3 kJ/mol)

reaction	heat of reaction (kJ/mol)
C=CCCCC(Cl)c1ccc(C#N)cc1 + O -> CC(O)CCCC(Cl)c1ccc(C#N)cc1	-47.1
C=CCCCCCl + Cl -> ClCCCCCCCl	-61.4
CC#CC(Cl)CC + [H][H] -> CC=CC(Cl)CC	-173.4
CC#CC(Cl)CCC1CO1 -> CC#CC=CCC1CO1 + Cl	41.2
CC#CC(Cl)CCCN + ClCl -> CC#CC(Cl)C(Cl)CCN + Cl	-125.4
CC#CCCC(Cl)c1ccc(Cl)cc1 + C -> CC#CC + CCC(Cl)c1ccc(Cl)cc1	13.4
CC(=O)C(Cl)CCCN + O -> CC(=O)C(O)CCCN + Cl	7.4
CC(=O)C(Cl)CC[Si](C)(C)C -> CC(=O)C=CC[Si](C)(C)C + Cl	37.9